# Calculated electron affinities of radicals (isolated molecules, 298.15 K, machine-learned potential, ±2 kJ/mol)

radical: anion, electron affinity (kJ/mol)
[CH2]S(=O)(=O)OCCOC(F)(F)F: [CH2-]S(=O)(=O)OCCOC(F)(F)F, 266
[CH2]S(=O)(=O)OCCS: [CH2-]S(=O)(=O)OCCS, 254
CS(=O)(=O)OCC[S]: CS(=O)(=O)OCC[S-], 244
[CH2]S(=O)(=O)OCC[N+](=O)[O-]: [CH2-]S(=O)(=O)OCC[N+](=O)[O-], 273
[CH2]S(=O)(=O)OCC[SiH3]: [CH2-]S(=O)(=O)OCC[SiH3], 245
[CH2]S(=O)(=O)OCCc1ccc(C#N)cc1: [CH2-]S(=O)(=O)OCCc1ccc(C#N)cc1, 272
[CH2]S(=O)(=O)OCCc1ccc(Cl)cc1: [CH2-]S(=O)(=O)OCCc1ccc(Cl)cc1, 252
[CH2]S(=O)(=O)OCCc1ccc(N)cc1: [CH2-]S(=O)(=O)OCCc1ccc(N)cc1, 232
CS(=O)(=O)OCCc1ccc([NH])cc1: CS(=O)(=O)OCCc1ccc([NH-])cc1, 204
[CH2]S(=O)(=O)OCCc1ccco1: [CH2-]S(=O)(=O)OCCc1ccco1, 242